Conformers of C#C[C@@H](CO)CCOC (computed, gas phase, atoms numbered as in the SMILES, hydrogens last, ±0.4 kJ/mol):

conformer: shape | ΔE (kJ/mol)
1: C2-C3-C4-O5 -166°; C3-C4-O5-H14 -68°; C2-C3-C6-C7 170°; C3-C6-C7-O8 79°; C6-C7-O8-C9 178°; hydrogen bond O5-H···O8 1.82 Å | 0.00
2: C2-C3-C4-O5 56°; C3-C4-O5-H14 61°; C2-C3-C6-C7 -56°; C3-C6-C7-O8 -77°; C6-C7-O8-C9 180°; hydrogen bond O5-H···O8 1.82 Å | 1.95
3: C2-C3-C4-O5 65°; C3-C4-O5-H14 -60°; C2-C3-C6-C7 -177°; C3-C6-C7-O8 -54°; C6-C7-O8-C9 -180° | 2.94
4: C2-C3-C4-O5 -163°; C3-C4-O5-H14 -71°; C2-C3-C6-C7 174°; C3-C6-C7-O8 74°; C6-C7-O8-C9 78°; hydrogen bond O5-H···O8 1.83 Å | 4.67
5: C2-C3-C4-O5 -56°; C3-C4-O5-H14 54°; C2-C3-C6-C7 178°; C3-C6-C7-O8 -56°; C6-C7-O8-C9 -179° | 5.77